# Computed geometry and vibrations (isolated molecules, Å, at the energy minimum)

## CS[C@H]1C[C@H]2CNCS[C@H]2CC[C@H]1C(C)(C)C, C14H27NS2

Harmonic vibrations (cm^-1): 64, 71, 96, 101, 117, 138, 177, 194, 206, 218, 227, 233, 256, 271, 280, 290, 302, 309, 335, 347, 366, 380, 394, 419, 424, 456, 477, 528, 554, 625, 642, 668, 695, 724, 744, 777, 790, 826, 874, 888, 900, 912, 941, 948, 954, 959, 966, 977, 990, 1002, 1025, 1035, 1048, 1053, 1063, 1091, 1106, 1140, 1146, 1179, 1187, 1206, 1212, 1233, 1252, 1265, 1272, 1278, 1294, 1300, 1311, 1322, 1341, 1347, 1357, 1363, 1366, 1377, 1390, 1397, 1398, 1400, 1404, 1411, 1427, 1476, 1479, 1484, 1489, 1492, 1493, 1495, 1498, 1500, 1507, 1510, 1511, 1523, 1531, 2974, 3010, 3012, 3020, 3024, 3028, 3032, 3032, 3038, 3044, 3048, 3055, 3062, 3072, 3087, 3090, 3095, 3096, 3098, 3105, 3112, 3119, 3125, 3133, 3137, 3138, 3539
Zero-point energy: 10.808 eV
Entropy at 298.15 K (vibrations below 60 cm^-1 counted as 60): 562.3 J/(mol K)
Rotational constants (GHz): 0.635, 0.260, 0.236

44
CS[C@H]1C[C@H]2CNCS[C@H]2CC[C@H]1C(C)(C)C
C -0.1409 -2.2299 2.2199
S 0.4151 -0.5874 2.7084
C 0.4908 0.3580 1.1499
C 1.6156 -0.2222 0.2789
C 1.7437 0.3548 -1.1391
C 3.2131 0.4006 -1.6314
N 3.6831 -0.7645 -2.3794
C 3.1326 -2.0033 -1.9098
S 1.3259 -2.1681 -2.2348
C 0.8929 -0.3907 -2.1768
C -0.6233 -0.2880 -2.0097
C -1.1559 -0.5354 -0.5999
C -0.8083 0.6169 0.3618
C -2.0258 1.1711 1.1536
C -1.5685 2.2558 2.1301
C -2.9720 1.8314 0.1439
C -2.8142 0.1080 1.9211
H -1.1863 -2.2295 1.9203
H 0.4730 -2.6511 1.4266
H -0.0288 -2.8481 3.1083
H 0.8289 1.3250 1.5315
H 2.5488 -0.0633 0.8215
H 1.4856 -1.3021 0.2014
H 1.4028 1.3954 -1.1225
H 3.8663 0.5435 -0.7678
H 3.3485 1.2656 -2.2807
H 3.4836 -0.6580 -3.3645
H 3.3154 -2.0847 -0.8389
H 3.6009 -2.8476 -2.4091
H 1.1396 0.0191 -3.1596
H -0.9319 0.7136 -2.3251
H -1.0849 -0.9901 -2.7091
H -0.7771 -1.4881 -0.2306
H -2.2368 -0.6486 -0.6705
H -0.5338 1.4650 -0.2790
H -0.9841 3.0223 1.6156
H -2.4368 2.7439 2.5750
H -0.9679 1.8424 2.9387
H -3.8385 2.2464 0.6602
H -3.3397 1.1237 -0.5995
H -2.4716 2.6464 -0.3828
H -3.1553 -0.6946 1.2660
H -2.2232 -0.3209 2.7265
H -3.7010 0.5672 2.3614

## CS[C@H]1C[C@H]2CNCS[C@@H]2CC[C@H]1C(C)(C)C, C14H27NS2

Harmonic vibrations (cm^-1): 51, 54, 68, 96, 105, 138, 154, 172, 198, 209, 228, 234, 246, 266, 273, 283, 308, 326, 334, 347, 364, 373, 390, 410, 419, 457, 463, 498, 534, 581, 622, 677, 700, 745, 766, 786, 804, 830, 872, 893, 900, 923, 943, 953, 959, 963, 972, 983, 999, 1022, 1034, 1039, 1055, 1064, 1078, 1088, 1106, 1143, 1154, 1176, 1186, 1191, 1197, 1225, 1255, 1261, 1267, 1277, 1297, 1302, 1307, 1321, 1341, 1352, 1356, 1365, 1372, 1381, 1389, 1394, 1400, 1400, 1404, 1405, 1432, 1471, 1474, 1483, 1486, 1491, 1492, 1495, 1495, 1500, 1504, 1509, 1514, 1522, 1528, 2991, 2998, 3008, 3014, 3020, 3020, 3024, 3028, 3033, 3037, 3040, 3042, 3051, 3067, 3070, 3077, 3091, 3092, 3100, 3101, 3107, 3114, 3123, 3127, 3141, 3143, 3515
Zero-point energy: 10.789 eV
Entropy at 298.15 K (vibrations below 60 cm^-1 counted as 60): 573.6 J/(mol K)
Rotational constants (GHz): 0.585, 0.246, 0.197

44
CS[C@H]1C[C@H]2CNCS[C@@H]2CC[C@H]1C(C)(C)C
C 1.0737 0.8130 -3.6538
S 0.2423 1.6669 -2.3020
C -0.1095 0.2506 -1.2061
C 1.2080 -0.4523 -0.8504
C 1.1987 -1.4357 0.3314
C 2.2513 -2.5126 0.0129
N 2.4767 -3.5483 1.0065
C 2.8960 -3.0108 2.2733
S 1.6938 -1.8787 3.0373
C 1.5239 -0.7149 1.6461
C 0.5095 0.3241 2.1287
C -0.0027 1.3232 1.0931
C -0.9061 0.6548 0.0444
C -2.2697 1.3713 -0.1717
C -3.0950 1.1648 1.1036
C -3.0290 0.7215 -1.3287
C -2.1620 2.8770 -0.4260
H 2.0731 0.4841 -3.3810
H 1.1481 1.5278 -4.4698
H 0.4802 -0.0377 -3.9868
H -0.7261 -0.4366 -1.7912
H 1.5416 -0.9930 -1.7388
H 1.9718 0.3072 -0.6610
H 0.2255 -1.9288 0.4251
H 3.2110 -2.0139 -0.1622
H 1.9747 -2.9995 -0.9235
H 1.6303 -4.0893 1.1365
H 3.8382 -2.4795 2.1332
H 3.0530 -3.8121 2.9917
H 2.4947 -0.2233 1.5127
H 0.9676 0.8580 2.9642
H -0.3567 -0.2052 2.5386
H -0.5623 2.0834 1.6363
H 0.8233 1.8496 0.6088
H -1.2015 -0.3130 0.4667
H -2.5981 1.5776 1.9822
H -3.2732 0.1031 1.2838
H -4.0631 1.6582 1.0094
H -2.5401 0.9117 -2.2834
H -3.1110 -0.3584 -1.1855
H -4.0407 1.1264 -1.3821
H -1.6566 3.1011 -1.3617
H -1.6367 3.3883 0.3803
H -3.1666 3.3002 -0.4810

## CS[C@H]1C[C@@H]2CNCS[C@H]2CC[C@@H]1C(C)(C)C, C14H27NS2

Harmonic vibrations (cm^-1): 31, 63, 74, 83, 105, 147, 165, 175, 194, 212, 221, 230, 245, 251, 282, 286, 304, 319, 341, 347, 356, 378, 390, 398, 435, 452, 456, 491, 531, 560, 627, 694, 720, 744, 758, 785, 810, 824, 848, 884, 911, 930, 948, 951, 957, 961, 972, 978, 992, 1020, 1024, 1039, 1044, 1068, 1087, 1095, 1124, 1147, 1160, 1178, 1183, 1191, 1207, 1227, 1259, 1262, 1273, 1276, 1288, 1303, 1304, 1326, 1340, 1347, 1353, 1360, 1381, 1382, 1391, 1393, 1402, 1404, 1408, 1413, 1433, 1471, 1474, 1479, 1487, 1489, 1489, 1491, 1494, 1496, 1504, 1507, 1513, 1518, 1525, 2986, 2987, 3007, 3013, 3026, 3027, 3028, 3030, 3031, 3032, 3034, 3049, 3050, 3061, 3071, 3074, 3095, 3098, 3100, 3104, 3107, 3112, 3114, 3117, 3123, 3140, 3514
Zero-point energy: 10.785 eV
Entropy at 298.15 K (vibrations below 60 cm^-1 counted as 60): 573.0 J/(mol K)
Rotational constants (GHz): 0.615, 0.247, 0.210

44
CS[C@H]1C[C@@H]2CNCS[C@H]2CC[C@@H]1C(C)(C)C
C -2.3813 -2.2488 -1.3147
S -1.9470 -0.5160 -1.5277
C -1.1144 -0.1865 0.0551
C 0.0372 -1.1554 0.3629
C 1.0378 -1.4591 -0.7521
C 1.7529 -2.7752 -0.4204
N 2.6879 -3.2674 -1.4214
C 3.7355 -2.3241 -1.7113
S 3.1612 -0.7141 -2.3477
C 2.0382 -0.3286 -0.9688
C 1.3985 1.0226 -1.2613
C 0.6998 1.6533 -0.0518
C -0.7894 1.3302 0.0916
C -1.4395 2.0181 1.3266
C -1.0775 3.5054 1.3587
C -2.9635 1.9273 1.2149
C -0.9874 1.3820 2.6423
H -2.9519 -2.3924 -0.3977
H -3.0022 -2.5275 -2.1628
H -1.4988 -2.8867 -1.3017
H -1.8718 -0.3863 0.8129
H 0.5651 -0.7904 1.2500
H -0.4160 -2.1040 0.6653
H 0.4878 -1.5908 -1.6895
H 1.0086 -3.5544 -0.2462
H 2.3081 -2.6527 0.5162
H 2.1871 -3.4813 -2.2754
H 4.4073 -2.7261 -2.4660
H 4.3050 -2.1462 -0.7979
H 2.6605 -0.2322 -0.0701
H 2.1907 1.6961 -1.5951
H 0.7004 0.9189 -2.0962
H 0.7893 2.7341 -0.1465
H 1.2447 1.3853 0.8579
H -1.2784 1.7861 -0.7785
H -1.2863 3.9803 0.3983
H -0.0285 3.6683 1.6011
H -1.6737 4.0115 2.1189
H -3.3120 2.4299 0.3114
H -3.3232 0.8995 1.1799
H -3.4294 2.4119 2.0740
H 0.0953 1.4338 2.7627
H -1.2892 0.3371 2.7187
H -1.4374 1.9144 3.4815

## CS[C@H]1C[C@H]2CO[C@](B(O)O)([C@H](CO)n3cnc(F)c3)C[C@@H]2CS1, C14H22BFN2O4S2

Harmonic vibrations (cm^-1): 22, 27, 46, 54, 64, 70, 84, 88, 111, 123, 144, 154, 162, 180, 195, 204, 218, 245, 254, 270, 287, 310, 321, 333, 338, 356, 385, 413, 426, 461, 472, 482, 503, 514, 518, 546, 578, 625, 643, 652, 672, 681, 687, 688, 703, 721, 737, 777, 789, 820, 822, 824, 874, 923, 942, 962, 980, 983, 997, 1008, 1019, 1023, 1034, 1049, 1061, 1074, 1080, 1097, 1108, 1117, 1126, 1145, 1156, 1166, 1181, 1194, 1201, 1225, 1241, 1253, 1266, 1270, 1275, 1300, 1306, 1324, 1332, 1352, 1357, 1359, 1373, 1375, 1381, 1387, 1396, 1409, 1412, 1420, 1449, 1458, 1467, 1473, 1482, 1483, 1487, 1491, 1510, 1532, 1538, 1622, 2985, 2998, 3017, 3019, 3021, 3024, 3028, 3036, 3048, 3060, 3072, 3083, 3092, 3096, 3100, 3139, 3153, 3272, 3292, 3732, 3830, 3846
Zero-point energy: 10.120 eV
Entropy at 298.15 K (vibrations below 60 cm^-1 counted as 60): 684.6 J/(mol K)
Rotational constants (GHz): 0.463, 0.094, 0.091

46
CS[C@H]1C[C@H]2CO[C@](B(O)O)([C@H](CO)n3cnc(F)c3)C[C@@H]2CS1
C -1.1312 6.4018 1.3396
S -0.0169 5.6365 0.1488
C -0.4672 3.9076 0.3741
C 0.1602 3.0774 -0.7365
C -0.2580 1.6113 -0.6611
C 0.3471 0.8401 -1.8193
O -0.0647 -0.5249 -1.8400
C 0.2745 -1.2470 -0.6254
B 1.8669 -1.4352 -0.5564
O 2.5875 -1.5629 -1.7036
O 2.4741 -1.4935 0.6506
C -0.3517 -2.6470 -0.8685
C -1.8769 -2.6993 -0.8111
O -2.4822 -1.8471 -1.7565
N 0.2070 -3.6395 0.0366
C -0.0790 -3.8315 1.3495
N 0.6636 -4.7769 1.8925
C 1.4544 -5.1907 0.8846
F 2.3426 -6.1530 1.0785
C 1.2188 -4.5261 -0.2840
C -0.3020 -0.5325 0.5926
C 0.1367 0.9297 0.6473
C -0.4730 1.6256 1.8544
S 0.0787 3.3400 2.0079
H -0.9022 6.0789 2.3512
H -0.9800 7.4754 1.2594
H -2.1659 6.1683 1.0974
H -1.5569 3.8281 0.3267
H 1.2480 3.1633 -0.6676
H -0.1469 3.4945 -1.6999
H -1.3501 1.5553 -0.7562
H 1.4421 0.8940 -1.7606
H 0.0356 1.2554 -2.7767
H 2.0328 -1.4436 -2.4793
H 3.4132 -1.6859 0.5898
H -0.0529 -2.9459 -1.8754
H -2.2239 -2.4623 0.1991
H -2.1858 -3.7222 -1.0275
H -1.8552 -1.1427 -1.9596
H -0.8356 -3.2701 1.8673
H 1.6472 -4.5941 -1.2657
H -1.3948 -0.5621 0.5606
H 0.0287 -1.0492 1.4951
H 1.2267 0.9755 0.7472
H -0.1690 1.1315 2.7777
H -1.5645 1.5952 1.8021

## CS[C@H]1C[C@H]2CO[C@](B(O)O)([C@@H](CO)n3cnc(F)c3)C[C@H]2CS1, C14H22BFN2O4S2

Harmonic vibrations (cm^-1): 16, 37, 38, 47, 58, 63, 65, 88, 96, 117, 124, 141, 165, 172, 180, 203, 219, 244, 256, 266, 278, 292, 297, 303, 342, 347, 358, 382, 434, 446, 476, 492, 508, 523, 551, 586, 594, 607, 640, 653, 664, 682, 697, 722, 727, 735, 738, 763, 767, 793, 817, 829, 882, 900, 946, 971, 976, 987, 988, 1000, 1014, 1023, 1035, 1041, 1043, 1058, 1070, 1078, 1090, 1107, 1113, 1126, 1128, 1148, 1176, 1189, 1196, 1217, 1241, 1249, 1251, 1266, 1295, 1297, 1319, 1324, 1334, 1336, 1347, 1357, 1375, 1382, 1390, 1392, 1395, 1407, 1411, 1416, 1423, 1452, 1461, 1465, 1474, 1477, 1490, 1508, 1513, 1522, 1534, 1615, 2993, 3018, 3020, 3022, 3028, 3038, 3042, 3044, 3046, 3050, 3073, 3090, 3099, 3107, 3132, 3134, 3145, 3255, 3310, 3820, 3841, 3845
Zero-point energy: 10.106 eV
Entropy at 298.15 K (vibrations below 60 cm^-1 counted as 60): 694.3 J/(mol K)
Rotational constants (GHz): 0.459, 0.101, 0.094

46
CS[C@H]1C[C@H]2CO[C@](B(O)O)([C@@H](CO)n3cnc(F)c3)C[C@H]2CS1
C -0.6711 4.0120 4.6297
S -0.6317 4.4675 2.8871
C 0.4507 3.1537 2.2714
C -0.2731 1.8253 2.1174
C 0.6074 0.6792 1.6135
C -0.2598 -0.5860 1.4574
O 0.0461 -1.3176 0.2793
C -0.3043 -0.5796 -0.9119
B -1.8952 -0.5934 -1.1073
O -2.6936 -1.4933 -0.4842
O -2.4299 0.3253 -1.9533
C 0.3019 -1.3725 -2.0860
C 1.8097 -1.5876 -1.9803
O 2.3268 -2.2835 -3.0952
N -0.3744 -2.6454 -2.2752
C -1.1704 -2.9723 -3.3212
N -1.6671 -4.1897 -3.2196
C -1.1556 -4.6474 -2.0609
F -1.4480 -5.8666 -1.6317
C -0.3500 -3.7405 -1.4321
C 0.2901 0.8522 -0.8603
C 1.2992 0.9654 0.2763
C 2.0649 2.2815 0.2903
S 1.0704 3.7413 0.6751
H 0.3291 4.0342 5.0571
H -1.2849 4.7585 5.1281
H -1.1223 3.0339 4.7795
H 1.2976 3.0663 2.9582
H -1.1143 1.9829 1.4386
H -0.6975 1.5336 3.0833
H 1.3871 0.4927 2.3579
H -0.1090 -1.2759 2.2852
H -1.3196 -0.3035 1.4442
H -2.1776 -2.1487 -0.0052
H -3.3773 0.2112 -2.0620
H 0.0922 -0.7943 -2.9906
H 2.0336 -2.1965 -1.1082
H 2.3030 -0.6217 -1.8545
H 2.2619 -1.7224 -3.8703
H -1.3578 -2.2858 -4.1294
H 0.2099 -3.7672 -0.5186
H 0.7651 1.0947 -1.8141
H -0.4984 1.5925 -0.7291
H 2.0496 0.1820 0.1434
H 2.8797 2.2271 1.0156
H 2.5068 2.4783 -0.6875

## CS[C@H]1C[C@H]2COC[C@H](C(=O)O)[C@]2(S(=O)(=O)c2nc[nH]n2)C1, C12H17N3O5S2

Harmonic vibrations (cm^-1): 44, 46, 53, 63, 68, 79, 106, 127, 149, 168, 178, 195, 198, 212, 239, 257, 283, 290, 301, 312, 331, 358, 382, 403, 415, 461, 470, 513, 541, 575, 582, 601, 624, 657, 675, 680, 702, 726, 746, 764, 793, 818, 875, 909, 922, 936, 946, 970, 971, 981, 995, 998, 1013, 1041, 1063, 1078, 1103, 1111, 1127, 1138, 1158, 1172, 1174, 1180, 1184, 1220, 1235, 1253, 1282, 1290, 1296, 1300, 1318, 1330, 1331, 1346, 1354, 1366, 1381, 1383, 1394, 1403, 1416, 1430, 1440, 1476, 1478, 1480, 1498, 1506, 1515, 1529, 1532, 1797, 3006, 3021, 3036, 3051, 3055, 3080, 3091, 3095, 3110, 3124, 3133, 3142, 3146, 3152, 3272, 3668, 3756
Zero-point energy: 8.353 eV
Entropy at 298.15 K (vibrations below 60 cm^-1 counted as 60): 618.6 J/(mol K)
Rotational constants (GHz): 0.370, 0.228, 0.183

39
CS[C@H]1C[C@H]2COC[C@H](C(=O)O)[C@]2(S(=O)(=O)c2nc[nH]n2)C1
C 3.5862 -2.1795 0.7818
S 2.9536 -1.8177 2.4293
C 1.5376 -0.7620 2.0695
C 1.8311 0.5624 1.3539
C 0.4303 0.9578 0.9187
C 0.2060 2.1492 0.0143
O -1.0874 2.0636 -0.5918
C -2.0509 1.4020 0.2045
C -1.7549 -0.1115 0.3599
C -2.3472 -0.6021 1.6587
O -2.2427 -0.0419 2.7215
O -2.9980 -1.7673 1.5121
C -0.2173 -0.3243 0.3707
S 0.2962 -0.8330 -1.3083
O -0.2788 -2.1255 -1.5256
O 1.7089 -0.6355 -1.4312
C -0.4767 0.2353 -2.4856
N -1.7952 0.1602 -2.8026
C -1.9129 1.1100 -3.7044
N -0.7219 1.7009 -3.9103
N 0.2242 1.1459 -3.1335
C 0.4006 -1.4393 1.2676
H 2.8559 -2.7049 0.1719
H 4.4475 -2.8258 0.9359
H 3.9043 -1.2785 0.2655
H 1.1580 -0.5249 3.0656
H 2.4793 0.4162 0.4933
H 2.2872 1.2866 2.0266
H -0.1331 1.1324 1.8430
H 0.2880 3.0817 0.5799
H 0.9218 2.1706 -0.8077
H -2.1201 1.8619 1.1935
H -3.0006 1.5333 -0.3083
H -2.2069 -0.6764 -0.4524
H -3.3191 -2.0175 2.3887
H -2.8117 1.3916 -4.2242
H -0.4780 2.4405 -4.5442
H -0.3401 -1.8704 1.9373
H 0.7767 -2.2641 0.6664